Calculated conformers (gas phase, atoms numbered as in the SMILES, hydrogens last, ±0.4 kJ/mol)

C[C@]1(C/N=C/c2ccc3n[nH]nc3c2)NCN[C@@H](F)[C@@H]1Cl:

conformer	shape	energy above the lowest (kJ/mol)
1	C1-C2-C3-N4 -180°; C2-C3-N4-C5 -129°; N4-C5-C6-C7 0°; C1 on C2 axial; C3 on C2 equatorial; F19 on C18 equatorial; Cl21 on C20 equatorial	0.0
2	C1-C2-C3-N4 -178°; C2-C3-N4-C5 -131°; N4-C5-C6-C7 -3°; C1 on C2 axial; C3 on C2 equatorial; F19 on C18 equatorial; Cl21 on C20 equatorial	0.1
3	C1-C2-C3-N4 -178°; C2-C3-N4-C5 -129°; N4-C5-C6-C7 -178°; C1 on C2 axial; C3 on C2 equatorial; F19 on C18 equatorial; Cl21 on C20 equatorial	5.1
4	C1-C2-C3-N4 -61°; C2-C3-N4-C5 132°; N4-C5-C6-C7 0°; C1 on C2 axial; C3 on C2 equatorial; F19 on C18 equatorial; Cl21 on C20 equatorial	7.3
5	C1-C2-C3-N4 -174°; C2-C3-N4-C5 176°; N4-C5-C6-C7 179°; C1 on C2 axial; C3 on C2 equatorial; F19 on C18 equatorial; Cl21 on C20 equatorial	11.4

C[C@]1(C/N=C\c2ccc3n[nH]nc3c2)NCN[C@H](F)[C@@H]1Cl:

conformer	shape	energy above the lowest (kJ/mol)
1	C1-C2-C3-N4 -179°; C2-C3-N4-C5 -148°; N4-C5-C6-C7 142°; C1 on C2 axial; C3 on C2 equatorial; F19 on C18 axial; Cl21 on C20 equatorial	0.0
2	C1-C2-C3-N4 -179°; C2-C3-N4-C5 -146°; N4-C5-C6-C7 -42°; C1 on C2 axial; C3 on C2 equatorial; F19 on C18 axial; Cl21 on C20 equatorial	1.0
3	C1-C2-C3-N4 -64°; C2-C3-N4-C5 150°; N4-C5-C6-C7 -144°; C1 on C2 axial; C3 on C2 equatorial; F19 on C18 axial; Cl21 on C20 equatorial	5.1
4	C1-C2-C3-N4 -63°; C2-C3-N4-C5 136°; N4-C5-C6-C7 126°; C1 on C2 axial; C3 on C2 equatorial; F19 on C18 axial; Cl21 on C20 equatorial	10.5
5	C1-C2-C3-N4 170°; C2-C3-N4-C5 -149°; N4-C5-C6-C7 -40°; C1 on C2 axial; C3 on C2 equatorial; F19 on C18 axial; Cl21 on C20 equatorial	18.9

C[C@]1(CN/C(=C/c2nc(C#N)cs2)[C@@H]2C[C@@H](C(F)F)C2)OCCS1:

conformer	shape	energy above the lowest (kJ/mol)
1	C1-C2-C3-N4 -65°; C2-C3-N4-C5 -180°; C3-N4-C5-C6 -10°; C5-C6-C7-N8 6°; N4-C5-C14-C15 98°	0.0
2	C1-C2-C3-N4 -66°; C2-C3-N4-C5 178°; C3-N4-C5-C6 -10°; C5-C6-C7-N8 5°; N4-C5-C14-C15 98°	1.4
3	C1-C2-C3-N4 172°; C2-C3-N4-C5 172°; C3-N4-C5-C6 -5°; C5-C6-C7-N8 -2°; N4-C5-C14-C15 -1°	3.2
4	C1-C2-C3-N4 172°; C2-C3-N4-C5 -180°; C3-N4-C5-C6 -11°; C5-C6-C7-N8 -6°; N4-C5-C14-C15 1°	6.2
5	C1-C2-C3-N4 172°; C2-C3-N4-C5 175°; C3-N4-C5-C6 -6°; C5-C6-C7-N8 5°; N4-C5-C14-C15 -131°	6.9

CC1(CNN)CC1:

conformer	shape	energy above the lowest (kJ/mol)
1	C1-C2-C3-N4 64°; C2-C3-N4-N5 174°; C3-N4-N5-H14 -31°	0.0
2	C1-C2-C3-N4 -55°; C2-C3-N4-N5 -74°; C3-N4-N5-H14 -33°	0.6
3	C1-C2-C3-N4 64°; C2-C3-N4-N5 178°; C3-N4-N5-H14 158°	3.6
4	C1-C2-C3-N4 60°; C2-C3-N4-N5 62°; C3-N4-N5-H14 -81°	3.9
5	C1-C2-C3-N4 -66°; C2-C3-N4-N5 172°; C3-N4-N5-H14 -31°	4.4

C[C@]1(CNc2cc(Cl)c3c(c2)SCC3)CCc2nccnc2C1:

conformer	shape	energy above the lowest (kJ/mol)
1	C1-C2-C3-N4 -179°; C2-C3-N4-C5 -111°; C3-N4-C5-C6 21°	0.0
2	C1-C2-C3-N4 -59°; C2-C3-N4-C5 -178°; C3-N4-C5-C6 13°	0.3
3	C1-C2-C3-N4 -60°; C2-C3-N4-C5 -179°; C3-N4-C5-C6 -169°	0.9
4	C1-C2-C3-N4 -178°; C2-C3-N4-C5 -178°; C3-N4-C5-C6 13°	1.4
5	C1-C2-C3-N4 67°; C2-C3-N4-C5 179°; C3-N4-C5-C6 -13°	1.5

C[C@]1(CNc2ncccc2C#N)C[C@H]2[C@H](CO)CN[C@@]2(C(=O)O)C1:

conformer	shape	energy above the lowest (kJ/mol)
1	C1-C2-C3-N4 58°; C2-C3-N4-C5 106°; C3-N4-C5-N6 -4°; C14-C15-C16-O17 64°; C15-C16-O17-H40 -175°; hydrogen bond N19-H···N6 2.07 Å; hydrogen bond O23-H···N19 1.84 Å	0.0
2	C1-C2-C3-N4 -176°; C2-C3-N4-C5 -107°; C3-N4-C5-N6 -2°; C14-C15-C16-O17 -178°; C15-C16-O17-H40 -78°; hydrogen bond O17-H···N12 2.13 Å; hydrogen bond O23-H···N19 1.84 Å	6.2
3	C1-C2-C3-N4 178°; C2-C3-N4-C5 -103°; C3-N4-C5-N6 -15°; C14-C15-C16-O17 -179°; C15-C16-O17-H40 -67°; hydrogen bond O23-H···N19 1.86 Å	14.3
4	C1-C2-C3-N4 -63°; C2-C3-N4-C5 165°; C3-N4-C5-N6 -10°; C14-C15-C16-O17 -62°; C15-C16-O17-H40 69°; hydrogen bond O23-H···N19 1.93 Å	16.6
5	C1-C2-C3-N4 64°; C2-C3-N4-C5 -179°; C3-N4-C5-N6 0°; C14-C15-C16-O17 -178°; C15-C16-O17-H40 177°; hydrogen bond O23-H···N19 1.83 Å	18.3